## Bond dissociation enthalpy by substituent, computed (gas phase, 298.15 K, ±0.4 kcal/mol)

substituent: molecule; product; bond dissociation enthalpy (kcal/mol)
- isopropyl: CCSCC(C)C; [CH2]C + CC(C)C[S]; 72.5
- fluoro: CCSCF; [CH2]C + FC[S]; 73.6
- acetyl: CCSCC(C)=O; [CH2]C + CC(=O)C[S]; 75.1
- acetamido: CCSCNC(C)=O; [CH2]C + CC(=O)NC[S]; 75.4
- methylsulfonyl: CCSCS(C)(=O)=O; [CH2]C + CS(=O)(=O)C[S]; 76.3